Isomers, computed (gas phase, 298.15 K):

**C12H15N3O (±1.1 kJ/mol)**

isomer: enthalpy above the lowest of these (kJ/mol)
- C(#C[C@@H]1CCC[C@@H]2CCN[C@@H]21)c1ncno1: 0.0
- C(#C[C@@H]1CCC[C@@H]2CCN[C@H]21)c1ncno1: 1.6
- C(#C[C@@H]1CCC[C@H]2CCN[C@H]21)c1ncno1: 2.0
- C(#C[C@@H]1CCC[C@H]2CCN[C@@H]21)c1ncno1: 4.0

**C14H17N5O4S (±4 kJ/mol)**

- NC(=O)c1c[nH]nc1O[C@@H]1CCC[C@H]1NS(=O)(=O)c1ccccn1: 0.0
- CCO[C@@H]1CNc2cc(NS(=O)(=O)[C@@H]3COc4n[nH]nc43)ccc21: 204.2
- CCc1cnc(C(=O)[C@@H](C2CCC2)S(=O)(=O)Nc2ncno2)cn1: 212.1

**C9H13Cl (±0.8 kJ/mol)**

- CC(C)[C@H]1C=C[C@@H](Cl)C=C1: 0.0
- CC(C)[C@H]1C=C[C@H](Cl)C=C1: 0.8

**C7H10O5 (±2 kJ/mol)**

- COC(=O)/C=C(\O)COC(C)=O: 0.0
- O=C(O)CCC(=O)C(=O)CCO: 15.0
- COC(=O)C[C@@H](C=O)OC(C)=O: 16.1
- CC(=O)O/C(O)=C/C(=O)CCO: 23.0
- CC(=O)O[C@@H](O)/C=C/C(=O)CO: 67.9
- COCC(=O)OC(=O)C[C@@H]1CO1: 186.9

**C15H20N2O3S2 (±1.3 kJ/mol)**

- Cc1cnc(C(=O)N[C@@H]2C[C@@H](C(=O)O)C[C@@H]3SCC[C@H]3C2)s1: 0.0
- Cc1cnc(C(=O)N[C@@H]2C[C@@H](C(=O)O)C[C@H]3SCC[C@@H]3C2)s1: 0.2
- Cc1cnc(C(=O)N[C@@H]2C[C@H](C(=O)O)C[C@@H]3SCC[C@@H]3C2)s1: 0.3
- Cc1cnc(C(=O)N[C@@H]2C[C@@H](C(=O)O)C[C@H]3SCC[C@H]3C2)s1: 0.6

**C7H13NO (±0.8 kJ/mol)**

- C=C[C@@H]1C[C@H](CN)CO1: 0.0
- C=C[C@@H]1C[C@@H](CN)CO1: 0.8

**C11H21N3 (±1 kJ/mol)**

- C1CN[C@@H]2NCC[C@H]3NCCC[C@@]23C1: 0.0
- C1CN[C@@H]2NCC[C@@H]3NCCC[C@]23C1: 9.1
- C1CN[C@@H]2NCC[C@@H]3NCCC[C@@]23C1: 36.2
- C1CN[C@@H]2NCC[C@H]3NCCC[C@]23C1: 55.3

**C6H10ClNS (±1.7 kJ/mol)**

- CS[C@@H](Cl)CCCC#N: 0.0
- N[C@@H]1C[C@@H]2S[C@H](Cl)C[C@H]12: 39.9
- C=C[C@@H](N)S/C=C\CCl: 104.6